**Deprotonation enthalpies of CCCNC(=O)OCNC(C)=O, calculated (isolated molecules, 298.15 K, ±2 kJ/mol)**

{"ion_formed": "CCC[N-]C(=O)OCNC(C)=O", "atom": "N", "deprotonation_enthalpy_kj_per_mol": 1471}
{"ion_formed": "CCCNC(=O)OC[N-]C(C)=O", "atom": "N", "deprotonation_enthalpy_kj_per_mol": 1482}
{"ion_formed": "[CH2-]C(=O)NCOC(=O)NCCC", "atom": "C", "deprotonation_enthalpy_kj_per_mol": 1549}